Electron affinities of radicals (computed, isolated molecules, 298.15 K, ±1.9 kJ/mol)

radical: anion; electron affinity (kJ/mol)
[CH2]C(=O)Oc1nccs1: [CH2-]C(=O)Oc1nccs1; 254
NC(=O)CC(=O)[CH]Br: NC(=O)CC(=O)[CH-]Br; 269
NC(=O)[CH]C(=O)CBr: NC(=O)[CH-]C(=O)CBr; 304
[NH]C(=O)CC(=O)CBr: [NH-]C(=O)CC(=O)CBr; 336